Calculated positions (Å), relaxed molecules. Atoms in the order of the SMILES, hydrogens last

## Cc1ccc(/C=C(\O)CBr)cc1

atom	x (Å)	y (Å)	z (Å)
C1	-0.39	-4.06	0.56
C2	-0.22	-2.57	0.48
C3	-0.13	-1.93	-0.75
C4	0.02	-0.55	-0.85
C5	0.08	0.24	0.30
C6	0.23	1.69	0.30
C7	0.26	2.55	-0.74
O8	0.17	2.13	-2.03
C9	0.51	3.99	-0.54
Br10	-0.89	5.07	-1.41
C11	-0.02	-0.40	1.54
C12	-0.16	-1.78	1.63
H13	0.38	-4.57	-0.01
H14	-0.33	-4.40	1.60
H15	-1.35	-4.37	0.16
H16	-0.16	-2.52	-1.66
H17	0.09	-0.09	-1.83
H18	0.33	2.15	1.27
H19	-0.13	2.88	-2.57
H20	0.49	4.27	0.51
H21	1.43	4.33	-1.01
H22	0.03	0.19	2.44
H23	-0.23	-2.25	2.60

## OB(O)C[C@H](O)[C@@H](O)Cl

atom	x (Å)	y (Å)	z (Å)
O1	2.16	1.16	1.00
B2	0.84	1.51	1.04
O3	0.47	2.59	1.78
C4	-0.28	0.73	0.23
C5	0.07	-0.72	-0.06
O6	1.32	-0.85	-0.73
C7	-0.99	-1.47	-0.85
O8	-2.18	-1.39	-0.17
Cl9	-1.14	-0.75	-2.52
H10	2.29	0.41	0.41
H11	1.22	3.00	2.19
H12	-0.46	1.25	-0.71
H13	-1.22	0.77	0.78
H14	0.19	-1.27	0.87
H15	1.21	-0.50	-1.62
H16	-0.67	-2.49	-1.04
H17	-2.83	-1.97	-0.59

## Nc1ccc(/C=N/C(=O)C[C@H]2CO2)cc1

atom	x (Å)	y (Å)	z (Å)
N1	-0.32	4.26	3.65
C2	-0.10	3.14	2.86
C3	-1.07	2.73	1.93
C4	-0.84	1.65	1.10
C5	0.37	0.95	1.18
C6	0.63	-0.20	0.33
N7	-0.20	-0.63	-0.55
C8	0.21	-1.80	-1.24
O9	0.80	-2.71	-0.72
C10	-0.23	-1.80	-2.68
C11	0.21	-3.04	-3.41
C12	-0.68	-4.19	-3.55
O13	-0.46	-3.29	-4.65
C14	1.33	1.35	2.10
C15	1.10	2.44	2.94
H16	-1.28	4.51	3.79
H17	0.23	4.31	4.49
H18	-2.00	3.28	1.86
H19	-1.58	1.34	0.38
H20	1.60	-0.71	0.47
H21	-1.32	-1.71	-2.71
H22	0.16	-0.90	-3.16
H23	1.28	-3.22	-3.44
H24	-0.26	-5.17	-3.67
H25	-1.67	-4.14	-3.11
H26	2.26	0.81	2.17
H27	1.85	2.74	3.65